**Conformers (computed, isolated molecules, atoms numbered as in the SMILES, hydrogens last, ±0.1 kcal/mol)**

**CN(C)[C@@H]1C[C@H](C(=O)N[C@@H]2CCCc3n[nH]nc32)CO1**

conformer  shape                                                                       ΔE (kcal/mol)
1          C1-N2-C4-C5 65°; C5-C6-C7-O8 -43°; C6-C7-N9-C10 -177°; C7-N9-C10-C11 -76°   0.00
2          C1-N2-C4-C5 65°; C5-C6-C7-O8 -41°; C6-C7-N9-C10 -177°; C7-N9-C10-C11 -76°   0.03
3          C1-N2-C4-C5 175°; C5-C6-C7-O8 -36°; C6-C7-N9-C10 -177°; C7-N9-C10-C11 -76°  1.54
4          C1-N2-C4-C5 68°; C5-C6-C7-O8 129°; C6-C7-N9-C10 -172°; C7-N9-C10-C11 -79°   2.35

**CC(=O)c1ccc(C#N)[nH]1**

conformer  shape              ΔE (kcal/mol)
1          C1-C2-C4-C5 0°     0.00
2          C1-C2-C4-C5 -180°  3.91